Conformers, calculated (isolated molecules, atoms numbered as in the SMILES, hydrogens last, from a machine-learned potential, ±0.1 kcal/mol)

**CC[C@@H]1CCC(=O)[C@@H](Br)C1**

conformer: shape | relative energy (kcal/mol)
1: C1-C2-C3-C4 -174° | 0.00
2: C1-C2-C3-C4 62° | 0.86
3: C1-C2-C3-C4 -176° | 2.93
4: C1-C2-C3-C4 -61° | 2.97
5: C1-C2-C3-C4 -178° | 4.22

**CC(C)(C)[C@@H]1CC[C@@H]2[C@@H](S(C)(=O)=O)CC[C@@H]3CCN[C@@]32C1**

1: C1-C2-C5-C6 174°; C8-C9-S10-C11 170° | 0.00
2: C1-C2-C5-C6 52°; C8-C9-S10-C11 -87° | 0.25
3: C1-C2-C5-C6 -68°; C8-C9-S10-C11 51° | 0.52
4: C1-C2-C5-C6 174°; C8-C9-S10-C11 168° | 0.98